Vibrations, calculated (isolated molecules, harmonic):

C#CC[C@@](CS)(NN)c1cncc([C@H](C)[C@H]2CCCO2)n1, C15H22N4OS:

Harmonic vibrations (cm^-1): 25, 38, 50, 70, 78, 86, 102, 108, 118, 124, 173, 194, 198, 208, 220, 235, 253, 262, 271, 277, 301, 337, 343, 353, 384, 413, 422, 477, 489, 523, 594, 606, 619, 633, 637, 654, 683, 692, 738, 750, 785, 789, 806, 826, 864, 892, 904, 907, 919, 945, 946, 954, 965, 970, 987, 1011, 1029, 1034, 1058, 1073, 1082, 1099, 1110, 1134, 1150, 1161, 1180, 1198, 1205, 1214, 1217, 1232, 1275, 1282, 1291, 1304, 1314, 1316, 1328, 1330, 1334, 1336, 1348, 1358, 1392, 1399, 1416, 1449, 1456, 1469, 1472, 1491, 1502, 1506, 1515, 1519, 1530, 1581, 1618, 1652, 2172, 2713, 3003, 3010, 3043, 3050, 3053, 3062, 3066, 3083, 3108, 3109, 3114, 3117, 3125, 3135, 3145, 3176, 3209, 3461, 3467, 3479, 3585
Zero-point energy: 225.4 kcal/mol
Entropy at 298.15 K (vibrations below 60 cm^-1 counted as 60): 634.6 J/(mol K)
Rotational constants (GHz): 0.546, 0.180, 0.167

C#CC[C@@](Cc1ccn[nH]1)([C@H]1CCCC[C@H]1C)N1CCSC1, C18H27N3S:

Harmonic vibrations (cm^-1): 27, 49, 54, 69, 75, 88, 104, 116, 146, 153, 169, 188, 210, 212, 230, 263, 267, 287, 300, 320, 325, 356, 364, 401, 409, 423, 466, 477, 509, 547, 590, 604, 616, 630, 639, 651, 667, 712, 719, 737, 762, 775, 797, 802, 826, 829, 871, 873, 889, 896, 907, 930, 936, 972, 978, 985, 990, 997, 999, 1018, 1031, 1041, 1046, 1058, 1079, 1092, 1107, 1115, 1117, 1133, 1149, 1164, 1173, 1186, 1187, 1225, 1233, 1239, 1256, 1268, 1278, 1285, 1299, 1310, 1315, 1328, 1333, 1342, 1346, 1353, 1363, 1371, 1378, 1387, 1389, 1392, 1402, 1410, 1423, 1454, 1465, 1488, 1488, 1492, 1495, 1497, 1506, 1507, 1511, 1517, 1523, 1527, 1604, 2167, 2948, 3007, 3008, 3015, 3017, 3029, 3036, 3041, 3053, 3067, 3068, 3074, 3076, 3078, 3081, 3102, 3104, 3114, 3118, 3133, 3136, 3148, 3155, 3248, 3264, 3459, 3587
Zero-point energy: 269.1 kcal/mol
Entropy at 298.15 K (vibrations below 60 cm^-1 counted as 60): 628.5 J/(mol K)
Rotational constants (GHz): 0.341, 0.211, 0.176